**Conformers of O=C(N[C@@H]1Cc2cn[nH]c21)c1cn[nH]c1, calculated (isolated molecules, atoms numbered as in the SMILES, hydrogens last, ±0.4 kJ/mol)**

conformer: shape | energy above the lowest (kJ/mol)
- 1: O1-C2-N3-C4 -7°; C2-N3-C4-C5 -96°; O1-C2-C11-C12 -173° | 0.0
- 2: O1-C2-N3-C4 6°; C2-N3-C4-C5 -157°; O1-C2-C11-C12 177° | 0.3
- 3: O1-C2-N3-C4 -7°; C2-N3-C4-C5 -94°; O1-C2-C11-C12 11° | 5.0
- 4: O1-C2-N3-C4 2°; C2-N3-C4-C5 -129°; O1-C2-C11-C12 -1° | 5.7
- 5: O1-C2-N3-C4 -1°; C2-N3-C4-C5 53°; O1-C2-C11-C12 176° | 9.9